Relaxed molecules, calculated positions (bohr). Atoms in the order of the SMILES, hydrogens last

26
C10H10ClF3O2
O -3.151 3.569 0.453
C -3.206 2.387 -1.918
O -4.627 0.161 -1.852
C -4.316 4.313 -3.741
Cl -7.580 4.845 -3.122
C -0.551 1.653 -2.818
C 0.821 0.047 -0.919
C 0.372 -2.549 -0.770
C 1.597 -4.019 1.025
C 3.286 -2.897 2.695
C 4.544 -4.457 4.697
F 3.216 -4.442 6.859
F 4.785 -6.873 4.005
F 6.854 -3.596 5.257
C 3.755 -0.317 2.575
C 2.521 1.141 0.773
H -2.477 2.367 1.642
H -6.344 0.637 -1.476
H -4.172 3.628 -5.669
H -3.353 6.113 -3.537
H -0.741 0.646 -4.605
H 0.508 3.387 -3.154
H -0.957 -3.412 -2.060
H 1.248 -6.027 1.122
H 5.080 0.544 3.866
H 2.890 3.149 0.670

SMILES: OC(O)(CCl)Cc1ccc(C(F)(F)F)cc1


20
C7H11OP
C -4.619 -3.112 -2.134
P -1.160 -3.078 -2.472
C -0.435 -5.888 -0.558
C -0.434 -0.669 -0.140
C 1.109 1.286 -0.638
C 1.715 3.227 1.194
C 3.252 5.198 0.734
C 3.761 7.070 2.704
O 5.131 8.885 2.428
H -5.413 -1.404 -2.963
H -5.370 -4.732 -3.159
H -5.200 -3.242 -0.160
H -1.077 -7.568 -1.563
H -1.353 -5.824 1.287
H 1.599 -6.037 -0.294
H -1.278 -0.813 1.733
H 1.959 1.451 -2.497
H 0.859 3.056 3.051
H 4.162 5.468 -1.080
H 2.794 6.725 4.524

SMILES: CP(C)/C=C/C=C/C=O


22
C9H7FO4S
C 6.016 -4.624 -0.473
S 2.938 -3.430 -0.887
O 1.117 -5.231 -0.018
O 2.737 -2.352 -3.367
C 2.894 -0.748 1.341
O 4.824 0.315 1.853
C 0.334 -0.143 2.582
O 0.082 -0.880 4.732
C -1.558 1.283 1.136
C -3.867 1.851 2.293
C -5.683 3.208 0.998
C -5.150 3.975 -1.453
F -6.904 5.289 -2.708
C -2.890 3.441 -2.651
C -1.076 2.078 -1.330
H 6.202 -5.333 1.442
H 6.188 -6.149 -1.841
H 7.366 -3.129 -0.865
H -4.194 1.211 4.204
H -7.484 3.677 1.832
H -2.578 4.072 -4.564
H 0.689 1.619 -2.255

SMILES: CS(=O)(=O)C(=O)C(=O)c1ccc(F)cc1